Calculated conformers (isolated molecules, atoms numbered as in the SMILES, hydrogens last, ±0.4 kJ/mol)

CC(C)[C@@H]1CN([C@@H](N)NC(=O)C2CNCNC2)C[C@@H]2[C@@H]1C[C@]2(N)O:

conformer	shape	ΔE (kJ/mol)
1	C1-C2-C4-C5 -169°; C5-N6-C7-N8 170°; N6-C7-N8-H36 -61°; N6-C7-N9-C10 98°; C7-N9-C10-O11 -12°	0.0
2	C1-C2-C4-C5 -169°; C5-N6-C7-N8 48°; N6-C7-N8-H36 162°; N6-C7-N9-C10 104°; C7-N9-C10-O11 13°	0.7
3	C1-C2-C4-C5 -60°; C5-N6-C7-N8 138°; N6-C7-N8-H36 71°; N6-C7-N9-C10 167°; C7-N9-C10-O11 5°; hydrogen bond O24-H···N8 2.21 Å	4.4
4	C1-C2-C4-C5 -60°; C5-N6-C7-N8 -169°; N6-C7-N8-H36 -100°; N6-C7-N9-C10 103°; C7-N9-C10-O11 -12°; C2 on C4 axial; C7 on N6 equatorial; C22 on C19 equatorial; C21 on C20 equatorial; C10 on C12 equatorial	9.6
5	C1-C2-C4-C5 -169°; C5-N6-C7-N8 173°; N6-C7-N8-H36 64°; N6-C7-N9-C10 99°; C7-N9-C10-O11 -1°	12.6

CC(C)[C@@H]1CN([C@@H](N)NC(=O)C2CNCNC2)C[C@@H]2[C@H]1C[C@]2(N)O:

conformer	shape	ΔE (kJ/mol)
1	C1-C2-C4-C5 49°; C5-N6-C7-N8 167°; N6-C7-N8-H36 -84°; N6-C7-N9-C10 110°; C7-N9-C10-O11 10°; hydrogen bond N8-H···O24 2.23 Å	0.0
2	C1-C2-C4-C5 -66°; C5-N6-C7-N8 -179°; N6-C7-N8-H36 -172°; N6-C7-N9-C10 153°; C7-N9-C10-O11 -2°	5.9
3	C1-C2-C4-C5 -77°; C5-N6-C7-N8 -57°; N6-C7-N8-H36 73°; N6-C7-N9-C10 168°; C7-N9-C10-O11 11°	7.0
4	C1-C2-C4-C5 -73°; C5-N6-C7-N8 69°; N6-C7-N8-H36 20°; N6-C7-N9-C10 100°; C7-N9-C10-O11 -10°; hydrogen bond O24-H···N6 1.97 Å	14.7
5	C1-C2-C4-C5 54°; C5-N6-C7-N8 160°; N6-C7-N8-H36 69°; N6-C7-N9-C10 165°; C7-N9-C10-O11 5°	15.4